Relaxed molecules, computed positions (Å). Atoms in the order of the SMILES, hydrogens last

{"atoms": ["N", "C", "C", "C", "O", "C", "O", "C", "F", "F", "F", "H", "H"],
 "positions": [[-3.1, -0.35, 1.39], [-2.3, -0.43, 0.56], [-1.29, -0.54, -0.43], [-1.65, -0.6, -1.71], [-1.94, -0.68, -2.82], [0.17, -0.51, -0.08], [0.54, 0.86, 0.17], [1.79, 1.02, 0.63], [2.01, 2.31, 0.79], [2.7, 0.53, -0.23], [1.99, 0.4, 1.79], [0.77, -0.91, -0.9], [0.34, -1.1, 0.82]]}

Bonds of each atom but hydrogen, with their lengths:
N1: C2 1.16
C2: N1 1.16, C3 1.42
C3: C2 1.42, C4 1.33, C6 1.50
C4: C3 1.33, O5 1.15
O5: C4 1.15
C6: C3 1.50, O7 1.44, H12 1.09, H13 1.09
O7: C6 1.44, C8 1.34
C8: O7 1.34, F9 1.32, F10 1.34, F11 1.33
F9: C8 1.32
F10: C8 1.34
F11: C8 1.33

Double bonds: C3=C4, C4=O5
Triple bond: N1#C2

SMILES: N#CC(=C=O)COC(F)(F)F


{"atoms": ["N", "C", "O", "C", "C", "F", "F", "F", "H", "H", "H", "H"],
 "positions": [[0.6, -1.65, 1.16], [0.07, -0.39, 0.83], [-1.29, -0.26, 0.34], [-0.2, -0.02, -0.55], [-0.06, 1.4, -1.02], [-0.2, 2.28, -0.03], [1.14, 1.58, -1.57], [-0.98, 1.69, -1.95], [0.3, -2.36, 0.51], [0.34, -1.92, 2.09], [0.34, 0.4, 1.53], [-0.06, -0.74, -1.34]]}

Bonds of each atom but hydrogen, with their lengths:
N1: C2 1.41, H9 1.01, H10 1.00
C2: N1 1.41, O3 1.45, C4 1.45, H11 1.09
O3: C2 1.45, C4 1.43
C4: C2 1.45, O3 1.43, C5 1.50, H12 1.08
C5: C4 1.50, F6 1.33, F7 1.33, F8 1.34
F6: C5 1.33
F7: C5 1.33
F8: C5 1.34

SMILES: N[C@@H]1O[C@H]1C(F)(F)F